Bonds broken and formed, computed (isolated molecules, 298.15 K, bond dissociation enthalpies in kJ/mol, ±2 kJ/mol)

CCCOc1nnn[nH]1 + chloromethane (CCl) -> CCCOC + Clc1nnn[nH]1; broken O-C in CCCOc1nnn[nH]1 473.8, C-Cl in chloromethane (CCl) 349.7; formed O-C in CCCOC 349.6, C-Cl in Clc1nnn[nH]1 418.2; ΔH 823.5 - 767.8 = 55.7 kJ/mol